## Computed geometry and vibrations of c1ccc2c(c1)OCN2/C(=N/c1nnn[nH]1)OCC1CCCCC1, C16H20N6O2 (isolated molecules, Å, at the energy minimum)

Vibrational wavenumbers, cm⁻¹: 19, 29, 34, 43, 53, 74, 95, 101, 116, 133, 169, 213, 218, 233, 241, 255, 276, 322, 332, 360, 384, 419, 427, 431, 446, 488, 515, 554, 567, 572, 628, 643, 721, 726, 739, 747, 752, 753, 781, 797, 799, 838, 858, 865, 866, 886, 895, 923, 938, 957, 983, 992, 999, 1005, 1033, 1043, 1054, 1059, 1070, 1077, 1087, 1097, 1101, 1119, 1128, 1137, 1140, 1173, 1181, 1190, 1206, 1213, 1222, 1269, 1272, 1285, 1294, 1299, 1303, 1317, 1339, 1345, 1371, 1375, 1381, 1387, 1391, 1394, 1403, 1413, 1422, 1430, 1483, 1490, 1492, 1495, 1499, 1505, 1512, 1512, 1543, 1551, 1606, 1651, 1659, 1671, 2997, 3012, 3019, 3022, 3027, 3032, 3055, 3055, 3071, 3074, 3077, 3080, 3085, 3114, 3135, 3193, 3207, 3221, 3262, 3677
Zero-point energy: 952.9 kJ/mol
Entropy at 298.15 K (vibrations below 60 cm^-1 counted as 60): 621.6 J/(mol K)
Rotational constants (GHz): 0.257, 0.203, 0.123

44
c1ccc2c(c1)OCN2/C(=N/c1nnn[nH]1)OCC1CCCCC1
C 1.3553 2.2398 -3.8630
C 0.8017 1.0588 -3.3875
C 0.3016 0.9615 -2.0840
C 0.3896 2.0842 -1.2824
C 0.9334 3.2683 -1.7741
C 1.4260 3.3787 -3.0533
O 0.9101 4.2658 -0.8417
C 0.2605 3.7700 0.3236
N -0.0020 2.3577 0.0379
C -0.5270 1.5662 0.9982
N -0.6852 2.1010 2.1683
C -1.5492 1.6097 3.0984
N -2.7079 0.9884 2.9564
N -3.2020 0.8307 4.2153
N -2.4093 1.3283 5.0984
N -1.3608 1.8246 4.4133
O -0.7663 0.3324 0.5703
C -0.8031 -0.7559 1.5277
C -0.2659 -2.0033 0.8610
C 1.1950 -1.8584 0.4380
C 1.7182 -3.1371 -0.2082
C 0.8420 -3.5517 -1.3852
C -0.6063 -3.7310 -0.9440
C -1.1467 -2.4579 -0.3019
H 1.7294 2.2871 -4.8752
H 0.7466 0.1953 -4.0342
H -0.1420 0.0503 -1.7228
H 1.8414 4.3096 -3.4079
H -0.6707 4.3112 0.4934
H 0.9156 3.8760 1.1854
H -0.6058 2.2954 4.8777
H -0.1861 -0.4788 2.3840
H -1.8330 -0.8781 1.8533
H -0.3171 -2.7781 1.6367
H 1.8042 -1.5937 1.3060
H 1.2849 -1.0351 -0.2751
H 2.7504 -2.9963 -0.5314
H 1.7240 -3.9420 0.5332
H 0.8905 -2.7787 -2.1592
H 1.2185 -4.4724 -1.8323
H -1.2320 -4.0170 -1.7903
H -0.6596 -4.5495 -0.2196
H -2.1686 -2.6103 0.0513
H -1.1920 -1.6658 -1.0543